Calculated conformers (isolated molecules, atoms numbered as in the SMILES, hydrogens last, from a machine-learned potential, ±0.4 kJ/mol)

CC(C)C[C@@H](O)c1ccc(C(F)(F)F)cc1

conformer: shape | relative energy (kJ/mol)
1: C1-C2-C4-C5 62°; C2-C4-C5-O6 58°; C4-C5-O6-H27 179°; C4-C5-C7-C8 97°; C9-C10-C11-F12 38° | 0.0
2: C1-C2-C4-C5 176°; C2-C4-C5-O6 180°; C4-C5-O6-H27 179°; C4-C5-C7-C8 110°; C9-C10-C11-F12 -145° | 0.7
3: C1-C2-C4-C5 60°; C2-C4-C5-O6 61°; C4-C5-O6-H27 -54°; C4-C5-C7-C8 80°; C9-C10-C11-F12 172° | 3.9
4: C1-C2-C4-C5 174°; C2-C4-C5-O6 -180°; C4-C5-O6-H27 -49°; C4-C5-C7-C8 103°; C9-C10-C11-F12 -149° | 4.8
5: C1-C2-C4-C5 173°; C2-C4-C5-O6 77°; C4-C5-O6-H27 179°; C4-C5-C7-C8 -82°; C9-C10-C11-F12 -169° | 6.4

CC(C)(C)c1cc(C#C[C@@H]2CC[C@@H](CS(C)(=O)=O)C2)co1

1: C1-C2-C5-C6 122°; C12-C13-C14-S15 -178°; C13-C14-S15-C16 55° | 0.0
2: C1-C2-C5-C6 1°; C12-C13-C14-S15 -179°; C13-C14-S15-C16 56° | 0.5
3: C1-C2-C5-C6 1°; C12-C13-C14-S15 -70°; C13-C14-S15-C16 -174° | 1.7
4: C1-C2-C5-C6 -1°; C12-C13-C14-S15 -175°; C13-C14-S15-C16 172° | 3.1
5: C1-C2-C5-C6 -1°; C12-C13-C14-S15 -159°; C13-C14-S15-C16 -68° | 3.3

CC(C)(C)c1cc(C#C[C@@H]2CC[C@H](CS(C)(=O)=O)C2)co1

1: C1-C2-C5-C6 121°; C12-C13-C14-S15 69°; C13-C14-S15-C16 173° | 0.0
2: C1-C2-C5-C6 0°; C12-C13-C14-S15 74°; C13-C14-S15-C16 170° | 0.9
3: C1-C2-C5-C6 0°; C12-C13-C14-S15 173°; C13-C14-S15-C16 -175° | 1.2
4: C1-C2-C5-C6 120°; C12-C13-C14-S15 72°; C13-C14-S15-C16 174° | 1.3
5: C1-C2-C5-C6 -1°; C12-C13-C14-S15 68°; C13-C14-S15-C16 65° | 2.5

C#Cc1cccc(CCCO)c1

1: C6-C7-C8-C9 -79°; C7-C8-C9-C10 -60°; C8-C9-C10-O11 -59°; C9-C10-O11-H23 178° | 0.0
2: C6-C7-C8-C9 100°; C7-C8-C9-C10 -60°; C8-C9-C10-O11 -59°; C9-C10-O11-H23 180° | 0.2
3: C6-C7-C8-C9 83°; C7-C8-C9-C10 63°; C8-C9-C10-O11 57°; C9-C10-O11-H23 67° | 2.1
4: C6-C7-C8-C9 86°; C7-C8-C9-C10 178°; C8-C9-C10-O11 63°; C9-C10-O11-H23 -180° | 3.0
5: C6-C7-C8-C9 93°; C7-C8-C9-C10 -179°; C8-C9-C10-O11 -62°; C9-C10-O11-H23 179° | 3.3

CN[C@@H]1O[C@@H](B(O)O)[C@@H](S(C)(=O)=O)C[C@@H]1F

1: C1-N2-C3-O4 -61°; O4-C5-B6-O7 149°; C5-B6-O7-H23 0°; C5-B6-O8-H24 2°; C5-C9-S10-C11 -165°; N2 on C3 equatorial; B6 on C5 axial; S10 on C9 equatorial; F16 on C15 axial; hydrogen bond O7-H···O12 1.83 Å; hydrogen bond O8-H···O4 2.27 Å | 0.0
2: C1-N2-C3-O4 51°; O4-C5-B6-O7 16°; C5-B6-O7-H23 -176°; C5-B6-O8-H24 -7°; C5-C9-S10-C11 -150°; N2 on C3 equatorial; B6 on C5 axial; S10 on C9 equatorial; F16 on C15 axial; hydrogen bond O8-H···O12 1.97 Å | 15.0
3: C1-N2-C3-O4 -52°; O4-C5-B6-O7 19°; C5-B6-O7-H23 -180°; C5-B6-O8-H24 -12°; C5-C9-S10-C11 58° | 20.9
4: C1-N2-C3-O4 -168°; O4-C5-B6-O7 53°; C5-B6-O7-H23 180°; C5-B6-O8-H24 -176°; C5-C9-S10-C11 -59°; N2 on C3 equatorial; B6 on C5 axial; S10 on C9 equatorial; F16 on C15 axial | 35.9
5: C1-N2-C3-O4 -82°; O4-C5-B6-O7 -123°; C5-B6-O7-H23 -176°; C5-B6-O8-H24 179°; C5-C9-S10-C11 -59°; N2 on C3 equatorial; B6 on C5 axial; S10 on C9 equatorial; F16 on C15 axial | 42.1

CN[C@@H]1O[C@@H](B(O)O)[C@@H](S(C)(=O)=O)C[C@H]1F

1: C1-N2-C3-O4 -66°; O4-C5-B6-O7 154°; C5-B6-O7-H23 -25°; C5-B6-O8-H24 9°; C5-C9-S10-C11 39°; N2 on C3 axial; B6 on C5 equatorial; S10 on C9 axial; F16 on C15 axial; hydrogen bond O7-H···O13 1.91 Å; hydrogen bond O8-H···O4 2.16 Å | 0.0
2: C1-N2-C3-O4 -167°; O4-C5-B6-O7 -31°; C5-B6-O7-H23 9°; C5-B6-O8-H24 -25°; C5-C9-S10-C11 38°; N2 on C3 axial; B6 on C5 equatorial; S10 on C9 axial; F16 on C15 axial; hydrogen bond O7-H···O4 2.18 Å; hydrogen bond O8-H···O13 1.90 Å | 6.6
3: C1-N2-C3-O4 -172°; O4-C5-B6-O7 26°; C5-B6-O7-H23 8°; C5-B6-O8-H24 -177°; C5-C9-S10-C11 -179° | 16.1
4: C1-N2-C3-O4 -58°; O4-C5-B6-O7 -155°; C5-B6-O7-H23 -172°; C5-B6-O8-H24 179°; C5-C9-S10-C11 60° | 21.6
5: C1-N2-C3-O4 -74°; O4-C5-B6-O7 59°; C5-B6-O7-H23 179°; C5-B6-O8-H24 -176°; C5-C9-S10-C11 179°; N2 on C3 equatorial; B6 on C5 axial; S10 on C9 equatorial; F16 on C15 equatorial | 30.4